## Calculated geometry and vibrations (isolated molecules, Å, at the energy minimum)

### CCOc1cccc(C[C@]23CO[C@@H]2[C@H](C)CCN3C(F)F)c1, C17H23F2NO2

45
C17H23F2NO2
H -0.5504 -2.9131 3.2955
C -0.7474 -1.3085 1.8839
H 3.6102 0.5868 1.0309
C -0.4689 -0.0548 -1.1041
H -2.4276 2.4516 -0.7694
C 4.2540 0.9010 1.8502
H -0.4929 1.6390 0.2280
C 0.9917 0.3266 -1.4595
C 1.0060 0.3447 1.9453
C -0.1128 -2.0017 2.9122
C -0.7328 0.7506 -2.3631
C -0.1858 -0.1346 1.3891
H -1.9076 0.5918 0.3693
H -3.8690 -0.0423 -2.7647
H 1.4690 -0.3600 -2.1615
H 4.9743 0.1080 2.0417
C -2.5065 2.5520 -1.8492
C 3.4587 1.1927 3.1062
C -2.1315 1.2693 -2.5739
H -1.6697 -1.6807 1.4624
H 4.1254 1.4767 3.9171
H -3.3540 0.2188 -1.1150
C -0.8272 0.6011 0.2408
H -1.8577 3.3694 -2.1603
F 0.2559 -2.6948 -2.5321
C 1.6352 -0.3524 2.9745
O 0.4838 1.5038 -2.1591
C -0.3083 -2.4824 -1.2825
H 0.5087 -2.4239 -0.5668
H -2.2809 1.4314 -3.6436
H -3.5351 2.8262 -2.0849
H -0.5281 0.0690 -3.1986
O 2.7811 0.0412 3.5935
C 1.0732 -1.5360 3.4543
H -2.9671 -2.0904 -1.8449
H 1.5746 -2.0601 4.2550
H 2.7518 2.0115 2.9579
C -2.9888 0.0437 -2.1280
C -2.2669 -1.3177 -2.1558
H 1.6602 0.5915 -0.6454
F -1.0406 -3.6001 -1.0509
H -1.9542 -1.5538 -3.1776
H 1.4192 1.2700 1.5706
N -1.1166 -1.3551 -1.2249
H 4.7952 1.7939 1.5375

Harmonic vibrations (cm^-1): 17, 40, 50, 60, 78, 83, 109, 134, 149, 154, 188, 195, 212, 226, 234, 238, 271, 297, 322, 329, 359, 370, 420, 427, 453, 474, 489, 490, 514, 553, 570, 573, 615, 632, 673, 711, 739, 761, 772, 804, 817, 831, 847, 876, 888, 903, 906, 929, 948, 960, 974, 986, 992, 997, 1014, 1028, 1039, 1051, 1083, 1087, 1105, 1108, 1123, 1124, 1134, 1165, 1170, 1179, 1191, 1197, 1208, 1244, 1255, 1273, 1286, 1292, 1310, 1313, 1324, 1333, 1337, 1344, 1355, 1359, 1366, 1384, 1402, 1404, 1411, 1415, 1422, 1449, 1470, 1478, 1486, 1493, 1498, 1507, 1509, 1511, 1522, 1529, 1530, 1533, 1640, 1647, 2980, 3019, 3039, 3045, 3046, 3048, 3051, 3052, 3063, 3101, 3105, 3109, 3116, 3122, 3125, 3126, 3138, 3140, 3143, 3185, 3196, 3203, 3210
Zero-point energy: 239.7 kcal/mol
Entropy at 298.15 K (vibrations below 60 cm^-1 counted as 60): 615.9 J/(mol K)
Rotational constants (GHz): 0.412, 0.193, 0.167

### CCOc1cccc(C[C@]23CO[C@@H]2[C@@H](C)CCN3C(F)F)c1, C17H23F2NO2

45
C17H23F2NO2
H -1.5757 -0.2723 -1.9837
H 0.5397 1.9062 -1.4443
C 1.6722 -2.3010 -1.4455
H 3.8371 -2.8257 -2.9140
C -2.3259 2.6000 0.2142
C 1.1915 -2.1013 -2.7355
C 0.9863 -1.7628 -0.3539
H -1.9502 -0.5151 0.5380
C 4.6752 -4.3443 -1.6326
C -2.2869 1.4308 2.5796
H 1.5996 0.3855 1.1821
C 0.0158 -1.3709 -2.9115
C -0.8764 1.6817 2.1378
H 5.3320 -3.6594 -1.1005
N -1.1433 1.8567 -0.2713
O 2.7950 -3.0053 -1.1419
C -0.3094 2.5228 -1.1588
C -0.1769 -1.0248 -0.5325
F 0.1975 3.7115 -0.6561
H -2.5652 3.3099 3.6055
H 4.3316 -5.1064 -0.9367
H -2.4327 0.3687 2.7817
H -2.0406 3.5846 0.5959
C -2.6885 2.2428 3.7997
H -2.0731 1.9837 4.6607
H -0.3644 -1.2235 -3.9129
H -0.7352 2.7689 2.0706
H -3.5113 0.9192 0.8381
C -0.8720 -0.4104 0.6528
H -2.9867 2.7627 -0.6348
H 1.3763 2.1718 1.1897
H -3.9497 2.4378 1.5850
H -0.5750 -0.9262 1.5663
F -0.9981 2.8942 -2.2672
H 1.3781 -1.9506 0.6374
H 1.7027 -2.5069 -3.5944
C 0.9077 1.2022 1.3685
C -0.6679 -0.8376 -1.8310
H 2.8387 -4.2811 -2.7617
H -3.7317 2.0663 4.0603
C 3.5019 -3.6014 -2.2203
H 5.2439 -4.8271 -2.4257
O 0.3379 1.1467 2.7130
C -0.5238 1.0809 0.7940
C -3.1001 1.8181 1.2959

Harmonic vibrations (cm^-1): 18, 39, 44, 66, 70, 84, 102, 119, 130, 147, 191, 211, 227, 231, 243, 246, 260, 270, 303, 327, 346, 366, 383, 395, 458, 461, 479, 506, 517, 524, 566, 612, 616, 620, 664, 716, 760, 766, 790, 795, 805, 840, 852, 886, 895, 900, 904, 929, 951, 966, 984, 988, 992, 1005, 1013, 1022, 1039, 1058, 1078, 1095, 1111, 1120, 1126, 1142, 1152, 1159, 1181, 1186, 1190, 1200, 1215, 1236, 1250, 1263, 1284, 1294, 1306, 1311, 1312, 1321, 1335, 1346, 1349, 1356, 1365, 1366, 1384, 1404, 1409, 1416, 1433, 1449, 1467, 1485, 1489, 1494, 1498, 1504, 1508, 1510, 1522, 1524, 1534, 1535, 1631, 1659, 2978, 3014, 3022, 3029, 3051, 3053, 3053, 3057, 3059, 3064, 3099, 3105, 3108, 3115, 3117, 3128, 3134, 3141, 3141, 3181, 3185, 3205, 3222
Zero-point energy: 239.4 kcal/mol
Entropy at 298.15 K (vibrations below 60 cm^-1 counted as 60): 620.6 J/(mol K)
Rotational constants (GHz): 0.488, 0.154, 0.137

### Cc1ccc(C[C@H](O)[C@@H](O)[S@](C)=O)cc1, C11H16O3S

31
C11H16O3S
H 0.1367 -2.1873 -1.5542
H -3.5194 -1.0735 0.8857
H 1.8342 1.5114 2.7001
C 2.0374 1.6043 -0.6672
H 0.3793 1.4138 -2.0113
H 4.1851 1.4050 1.9358
C 2.4728 1.6406 0.6575
C 0.1758 1.3111 1.3579
H -0.7447 -1.2058 0.9198
H -0.5471 1.1949 2.1560
H 4.5700 1.4711 0.2142
H 4.1297 2.9394 1.0770
C 0.6934 1.4284 -0.9745
C -0.2591 1.2809 0.0340
H 0.7246 -2.9503 -0.0414
O -2.5601 -3.1276 -1.4131
H 0.1863 -3.9618 -1.4070
H -1.3094 -0.6497 -1.5670
S -1.6469 -3.1008 -0.2259
H -2.3400 1.2734 0.5500
C -1.7036 -1.3797 0.4297
C -1.7036 1.0403 -0.3040
C 0.0265 -3.0285 -0.8735
O -2.7185 -1.2938 1.3823
H -2.0167 1.6752 -1.1331
C 3.9197 1.8727 0.9894
C 1.5209 1.4889 1.6641
O -3.3185 -0.5122 -1.1030
C -1.9592 -0.4023 -0.7231
H -3.4031 -1.4001 -1.4883
H 2.7577 1.7218 -1.4668

Harmonic vibrations (cm^-1): 30, 33, 37, 48, 79, 105, 150, 179, 212, 220, 269, 288, 302, 306, 331, 381, 385, 400, 415, 462, 514, 541, 559, 651, 686, 696, 724, 735, 757, 777, 822, 855, 858, 861, 947, 965, 967, 979, 988, 1012, 1041, 1058, 1061, 1065, 1085, 1121, 1134, 1184, 1203, 1230, 1246, 1250, 1273, 1285, 1324, 1335, 1345, 1365, 1387, 1418, 1427, 1444, 1453, 1458, 1474, 1495, 1497, 1502, 1556, 1622, 1666, 3039, 3040, 3047, 3058, 3083, 3106, 3110, 3128, 3151, 3160, 3161, 3165, 3179, 3182, 3635, 3714
Zero-point energy: 160.8 kcal/mol
Entropy at 298.15 K (vibrations below 60 cm^-1 counted as 60): 530.8 J/(mol K)
Rotational constants (GHz): 0.980, 0.291, 0.268